**Computed geometry and vibrations (isolated molecules, Å, at the energy minimum)**

**C=CCNC(=O)NBr, C4H7BrN2O**

Harmonic vibrations (cm^-1): 15, 54, 97, 136, 160, 271, 358, 383, 447, 471, 534, 636, 704, 763, 828, 892, 946, 947, 1015, 1033, 1144, 1174, 1272, 1310, 1316, 1334, 1381, 1462, 1485, 1572, 1695, 1760, 3065, 3123, 3145, 3165, 3240, 3571, 3633
Zero-point energy: 72.2 kcal/mol
Entropy at 298.15 K (vibrations below 60 cm^-1 counted as 60): 407.7 J/(mol K)
Rotational constants (GHz): 2.688, 0.598, 0.513

15
C4H7BrN2O
C -0.9339 -1.2065 -0.8665
H -0.1942 1.9418 -0.4749
O -2.0996 -0.8644 -0.8175
C 1.1363 2.3430 1.1001
N -0.5306 -2.0448 -1.9264
Br 0.9214 -3.1976 -1.6738
H -1.3018 0.2630 1.1067
N 0.0354 -0.7912 -0.0233
H 0.9887 -1.0308 -0.2322
C -0.2255 0.2601 0.9443
H 0.2660 0.0090 1.8837
C 0.2396 1.5981 0.4571
H 1.4465 3.3055 0.7217
H -1.3246 -2.5931 -2.2293
H 1.5764 2.0081 2.0304

**COC/C=N/CCC(=O)O, C6H11NO3**

Harmonic vibrations (cm^-1): 34, 45, 70, 94, 133, 173, 212, 241, 278, 351, 398, 478, 518, 533, 548, 628, 665, 823, 863, 913, 967, 996, 1045, 1074, 1096, 1126, 1165, 1178, 1190, 1228, 1243, 1268, 1304, 1323, 1349, 1389, 1410, 1430, 1459, 1479, 1492, 1494, 1506, 1521, 1729, 1813, 3002, 3014, 3022, 3028, 3061, 3069, 3090, 3091, 3119, 3145, 3770
Zero-point energy: 109.6 kcal/mol
Entropy at 298.15 K (vibrations below 60 cm^-1 counted as 60): 439.9 J/(mol K)
Rotational constants (GHz): 2.025, 0.766, 0.607

21
C6H11NO3
C 1.5704 -1.2704 0.9271
O 1.9609 -1.5368 2.1892
H 1.5540 -0.4262 -1.6574
O -2.8725 0.4836 -0.6164
C -1.8343 1.4129 -0.8301
C -2.6762 -0.2629 0.5699
N 0.5531 1.1156 -0.5934
C 1.7567 0.3830 -0.9485
O 0.6811 -1.8739 0.3844
H -2.1381 2.0089 -1.6912
H -1.7707 -0.8726 0.5204
H -1.7014 2.0758 0.0302
H 2.4538 1.0831 -1.4085
H 2.5362 0.6129 1.0511
H 3.3774 -0.5947 0.0954
C 2.3936 -0.1736 0.3118
H -0.5751 -0.1168 -1.8194
H -3.5400 -0.9115 0.6798
C -0.5304 0.7316 -1.1274
H -2.6085 0.4002 1.4377
H 1.4099 -2.2683 2.4953